**Proton affinities, computed (isolated molecules, 298.15 K, ±0.6 kcal/mol)**

O=Cc1cccc2cc(CO)[nH]c12

ion formed	atom	proton affinity (kcal/mol)
OCc1cc2cccc(C=[OH+])c2[nH]1	O	210.0

O=Cc1cccc2cc(Cc3ccccc3)[nH]c12

ion formed	atom	proton affinity (kcal/mol)
[OH+]=Cc1cccc2cc(Cc3ccccc3)[nH]c12	O	211.5